## Bonds broken and formed, computed (isolated molecules, 298.15 K, bond dissociation enthalpies in kcal/mol, ±0.6 kcal/mol)

CC1CC(C(F)(F)F)C(=O)O1 + CCl -> CCC1CC(C(F)(F)F)C(=O)O1 + Cl; broken C-H in CC1CC(C(F)(F)F)C(=O)O1 103.4, C-Cl in CCl 83.6; formed C-C in CCC1CC(C(F)(F)F)C(=O)O1 91.6, H-Cl in Cl 103.0; ΔH 187.0 - 194.6 = -7.6 kcal/mol